**Electron affinities of radicals (computed, gas phase, 298.15 K, ±0.6 kcal/mol)**

radical: anion, electron affinity (kcal/mol)
FC(F)(F)c1nnc2scnc2c1CCC1=C[N]C=C1: FC(F)(F)c1nnc2scnc2c1CCc1cc[n-]c1, 61.9
FC(F)(F)C1=NN=C[N]1: FC(F)(F)c1nnc[n-]1, 95.9